## Bonds broken and formed, computed (isolated molecules, 298.15 K, bond dissociation enthalpies in kJ/mol, from a machine-learned potential, ±1.8 kJ/mol)

OCN=CCF + water, O -> OCN=C(O)CF + hydrogen, [H][H]: ΔH 22 kJ/mol
  broken: C-H in OCN=CCF 411, O-H in water, O 496
  formed: C-O in OCN=C(O)CF 450, H-H in hydrogen, [H][H] 435